Computed positions (Å) and forces (eV/Å, ±0.009), distorted molecules. Atoms in the order of the SMILES, hydrogens last

C=CC[C@H](Br)Cc1ccccc1:

Energy above the relaxed shape: 4.36 eV

atom x y z Fx Fy Fz
C1 -1.15 -2.84 0.39 1.97 -6.02 -5.14
C2 -1.82 -1.81 0.66 -0.56 3.95 3.82
C3 -1.20 -0.70 1.54 -7.19 1.60 -0.74
C4 -1.71 0.71 0.91 2.87 -0.62 -0.57
Br5 -3.60 1.02 1.00 -0.23 -0.24 0.02
C6 -1.16 0.93 -0.68 -3.18 -3.41 3.74
C7 0.24 0.77 -0.68 2.93 6.27 1.58
C8 0.96 1.93 -0.23 4.33 -2.71 0.13
C9 2.53 1.83 -0.24 -5.90 6.24 3.67
C10 3.12 0.84 -0.79 -4.97 -5.09 -2.48
C11 2.34 -0.21 -1.34 -2.96 4.81 3.23
C12 0.98 -0.20 -1.22 2.54 0.28 0.06
H13 -1.50 -3.70 -0.37 0.24 1.87 2.20
H14 -0.09 -2.82 0.35 1.15 -0.08 0.81
H15 -2.84 -1.82 0.58 -2.30 0.30 -0.48
H16 -0.21 -0.78 1.49 4.07 0.03 0.26
H17 -1.68 -0.68 2.59 1.15 -0.46 -1.53
H18 -1.26 1.52 1.53 -0.30 -0.37 -0.50
H19 -1.63 0.12 -1.22 -0.52 0.38 -0.45
H20 -1.53 1.88 -0.80 -0.59 1.94 -1.29
H21 0.49 2.70 0.34 -0.23 0.64 -0.02
H22 3.14 2.61 0.26 -0.84 -0.36 -0.60
H23 4.03 0.73 -1.01 7.60 -0.23 -0.85
H24 2.74 -0.95 -1.79 2.95 -4.89 -2.96
H25 0.41 -0.94 -1.56 -2.03 -3.85 -1.91

Bond to hydrogen, length, relaxed length, force on H away from its neighbour:
C1–H13 1.20 1.08 -2.80
C1–H14 1.06 1.08 1.12
C2–H15 1.02 1.09 2.33
C3–H16 0.99 1.09 4.04
C3–H17 1.15 1.10 -1.88
C4–H18 1.11 1.09 -0.67
C6–H19 1.08 1.09 0.17
C6–H20 1.03 1.08 2.16
C8–H21 1.07 1.08 0.55
C9–H22 1.11 1.08 -0.99
C10–H23 0.94 1.08 7.56
C11–H24 0.95 1.09 6.43
C12–H25 0.99 1.08 4.68

COc1cccc(Cc2ccncc2)c1:

Energy above the relaxed shape: 0.71 eV

atom x y z Fx Fy Fz
C1 2.78 0.51 2.10 -0.04 -0.01 0.01
O2 2.88 1.43 1.04 0.01 0.02 0.00
C3 2.07 1.23 -0.03 -0.02 -0.01 -0.04
C4 2.18 2.18 -1.06 0.01 0.00 0.04
C5 1.39 2.05 -2.19 0.01 0.03 -0.04
C6 0.48 1.00 -2.31 -0.03 0.00 -0.01
C7 0.38 0.06 -1.29 0.02 0.00 0.03
C8 -0.59 -1.09 -1.39 -0.01 -0.06 0.00
C9 -1.58 -1.13 -0.25 -0.27 -0.06 0.35
C10 -1.72 -2.25 0.56 -1.06 -1.31 1.98
C11 -2.65 -2.32 1.68 1.28 9.30 -6.90
N12 -3.42 -1.17 1.88 0.39 -2.05 0.75
C13 -3.27 -0.10 1.10 0.31 -0.72 0.06
C14 -2.38 -0.03 0.04 0.03 0.02 -0.04
C15 1.17 0.18 -0.15 0.00 0.02 -0.01
H16 3.49 0.83 2.85 0.01 0.01 0.01
H17 1.77 0.52 2.53 0.02 0.00 -0.01
H18 3.02 -0.50 1.77 0.01 -0.01 0.00
H19 2.88 2.99 -0.95 0.00 -0.01 0.00
H20 1.46 2.79 -2.98 0.00 -0.01 0.01
H21 -0.14 0.91 -3.19 0.01 0.00 0.01
H22 -0.05 -2.04 -1.42 0.00 0.00 0.00
H23 -1.14 -1.02 -2.34 0.00 0.00 0.02
H24 -1.12 -3.13 0.39 0.18 0.02 -0.21
H25 -2.76 -3.08 2.25 -0.84 -5.11 3.95
H26 -3.91 0.75 1.33 -0.02 -0.03 0.05
H27 -2.31 0.88 -0.55 0.01 0.01 -0.01
H28 1.07 -0.55 0.64 0.00 -0.01 0.01

Bond to hydrogen, length, relaxed length, force on H away from its neighbour:
C1–H16 1.08 1.08 0.02
C1–H17 1.10 1.10 -0.02
C1–H18 1.09 1.09 0.01
C4–H19 1.08 1.08 -0.01
C5–H20 1.08 1.08 -0.01
C6–H21 1.08 1.08 -0.01
C8–H22 1.09 1.09 0.00
C8–H23 1.10 1.10 -0.02
C10–H24 1.08 1.08 0.12
C11–H25 0.96 1.08 6.51
C13–H26 1.09 1.09 0.00
C14–H27 1.09 1.09 0.01
C15–H28 1.08 1.08 0.01

C/N=C(\N)CC(=O)OC:

Energy above the relaxed shape: 6.26 eV

atom x y z Fx Fy Fz
C1 -0.42 1.46 -3.07 -7.19 -4.84 6.06
N2 0.33 0.82 -2.10 2.16 -3.82 4.98
C3 -0.25 0.12 -1.04 6.15 3.81 -8.52
N4 -1.50 -0.02 -1.13 -10.02 0.38 3.23
C5 0.54 -0.84 -0.34 4.05 -0.81 4.97
C6 0.18 -0.61 1.25 16.34 -1.94 -7.01
O7 -0.84 -0.55 1.59 -13.37 1.16 6.33
O8 1.46 -0.64 1.95 -3.17 -0.83 1.96
C9 1.23 -0.68 3.50 3.82 9.77 -4.65
H10 -1.22 0.86 -3.51 0.37 -0.79 -0.80
H11 0.21 1.79 -3.63 6.16 4.56 -6.99
H12 -1.05 2.06 -2.51 -1.21 3.05 0.59
H13 -1.84 -0.19 -0.10 -0.18 0.03 -2.65
H14 -2.21 0.70 -1.63 2.89 -2.09 1.57
H15 1.74 -0.74 -0.33 -3.20 0.08 -0.79
H16 0.29 -1.93 -0.41 -0.13 1.02 -0.67
H17 0.50 -1.22 3.79 -4.02 -4.76 1.97
H18 2.25 -0.52 3.89 -1.16 -0.96 0.08
H19 0.66 0.48 3.59 1.73 -3.03 0.32

Bond to hydrogen, length, relaxed length, force on H away from its neighbour:
C1–H10 1.09 1.09 0.49
C1–H11 0.91 1.08 10.27
C1–H12 1.03 1.10 2.82
N4–H13 1.10 1.00 -2.43
N4–H14 1.13 1.01 -3.85
C5–H15 1.20 1.09 -3.19
C5–H16 1.12 1.09 -0.92
C9–H17 0.95 1.09 6.37
C9–H18 1.10 1.08 -1.18
C9–H19 1.30 1.09 -3.45

CP(C)(=O)c1cccc(C2CCC2)c1:

Energy above the relaxed shape: 2.02 eV

atom x y z Fx Fy Fz
C1 0.75 -0.11 -3.80 0.47 1.51 0.52
P2 -0.41 0.62 -2.54 -0.78 -2.00 -2.45
C3 -2.04 0.17 -3.26 -0.17 0.56 0.28
O4 -0.21 2.04 -2.30 0.16 0.85 0.36
C5 -0.25 -0.43 -1.12 -1.69 -4.71 -4.81
C6 -0.47 -1.88 -1.12 -0.33 -0.34 -5.51
C7 -0.28 -2.74 -0.10 0.56 4.65 3.13
C8 0.00 -1.98 1.12 0.16 -2.97 1.34
C9 0.14 -0.62 1.17 0.06 -0.10 0.76
C10 0.44 0.04 2.46 1.20 1.47 1.70
C11 -0.36 1.26 3.04 -0.80 -1.25 -0.19
C12 0.94 1.90 3.64 -1.77 -4.44 -0.54
C13 1.69 1.02 2.64 1.95 -2.33 -0.25
C14 0.00 0.12 -0.01 1.26 3.88 6.25
H15 0.60 -1.19 -3.97 0.32 0.57 0.22
H16 1.75 0.18 -3.35 -0.78 -0.89 -0.66
H17 0.67 0.47 -4.75 -0.13 -0.60 0.82
H18 -2.84 0.59 -2.63 0.18 -0.59 0.32
H19 -2.17 -0.90 -3.48 0.06 0.64 0.29
H20 -2.20 0.76 -4.16 0.41 -0.13 -0.47
H21 -0.72 -2.38 -2.16 0.43 1.21 2.06
H22 -0.42 -3.75 -0.02 -0.31 -2.16 -0.43
H23 0.10 -2.55 2.10 -0.11 0.86 -1.51
H24 0.56 -0.68 3.26 -0.22 -0.55 0.14
H25 -0.75 1.75 2.16 -0.20 0.74 0.08
H26 -1.20 0.95 3.70 0.56 0.58 -0.37
H27 1.02 2.88 3.53 0.47 3.71 -0.02
H28 0.99 1.52 4.66 0.49 0.31 0.04
H29 1.84 1.46 1.66 0.26 0.58 0.12
H30 2.70 0.50 2.97 -1.88 1.11 -0.63
H31 0.06 1.20 0.15 0.19 -0.14 -0.61

Bond to hydrogen, length, relaxed length, force on H away from its neighbour:
C1–H15 1.10 1.09 -0.64
C1–H16 1.13 1.08 -1.18
C1–H17 1.12 1.09 -1.00
C3–H18 1.10 1.09 -0.17
C3–H19 1.10 1.08 -0.69
C3–H20 1.09 1.09 0.26
C6–H21 1.18 1.08 -2.42
C7–H22 1.02 1.09 2.14
C8–H23 1.14 1.09 -1.74
C10–H24 1.08 1.10 0.44
C11–H25 1.08 1.08 0.34
C11–H26 1.11 1.09 -0.80
C12–H27 0.99 1.09 3.72
C12–H28 1.09 1.09 -0.05
C13–H29 1.08 1.09 0.16
C13–H30 1.18 1.09 -2.27
C14–H31 1.09 1.09 -0.22